Tautomeric equilibria (calculated, isolated molecules, 298.15 K, from a machine-learned potential, ±0.5 kcal/mol)

tautomer A                tautomer B                ΔH (A to B) (kcal/mol)  ΔG (A to B) (kcal/mol)
CCCC(=O)OCC(=O)OC         CCCC(=O)OC=C(O)OC         28.3                    27.9
CCCC(=O)OCC(=O)OC         CCC=C(O)OC=C(O)OC         53.6                    53.4
CCCC(=O)OCC(=O)OC         CCC=C(O)OCC(=O)OC         25.9                    25.9
COC(=O)C1CCCC(CO)O1       COC(O)=C1CCCC(CO)O1       24.7                    24.2
CCC=CC(=O)CC=O            CC=CC=C(O)C=CO            8.2                     8.6
CCC=CC(=O)CC=O            CCC=CC(=O)C=CO            -4.6                    -3.5
CCC=CC(=O)CC=O            CCC=CC(O)=CC=O            -5.2                    -3.8
CCC=CC(=O)CC=O            CC=CCC(=O)C=CO            -2.6                    -1.9
NCCC(=S)OCCc1ccccc1       NCC=C(S)OCCc1ccccc1       15.7                    15.0
CC(=O)CCN=O               CC(=O)CC=NO               -13.9                   -14.5
CC(=O)CCN=O               C=C(O)CCN=O               12.8                    12.9
CC(=O)CCN=O               CC(=O)C=CNO               -8.1                    -8.0
CC(=O)CCN=O               CC(O)=CCN=O               9.7                     10.5
CC(=O)Nc1ccc(NC(C)=O)cc1  C=C(O)Nc1ccc(NC(=C)O)cc1  48.8                    49.5
CC(=O)Nc1ccc(NC(C)=O)cc1  CC(=O)Nc1ccc(N=C(C)O)cc1  10.1                    10.2
CC(=O)Nc1ccc(NC(C)=O)cc1  C=C(O)Nc1ccc(N=C(C)O)cc1  34.4                    35.0
CC(=O)Nc1ccc(NC(C)=O)cc1  CC(O)=Nc1ccc(N=C(C)O)cc1  21.2                    22.1